Conformers, computed (gas phase, atoms numbered as in the SMILES, hydrogens last, from a machine-learned potential, ±0.1 kcal/mol)

**CC(=O)C[C@@H]1COC(=O)[C@@H]1CF**

| conformer | shape | energy above the lowest (kcal/mol) |
| --- | --- | --- |
| 1 | C1-C2-C4-C5 -165°; C2-C4-C5-C6 -173°; C8-C10-C11-F12 -63° | 0.00 |
| 2 | C1-C2-C4-C5 174°; C2-C4-C5-C6 -176°; C8-C10-C11-F12 -63° | 0.09 |
| 3 | C1-C2-C4-C5 180°; C2-C4-C5-C6 -70°; C8-C10-C11-F12 -177° | 0.11 |
| 4 | C1-C2-C4-C5 180°; C2-C4-C5-C6 -66°; C8-C10-C11-F12 -62° | 0.84 |
| 5 | C1-C2-C4-C5 -162°; C2-C4-C5-C6 -174°; C8-C10-C11-F12 175° | 1.04 |

**CC(=O)C[C@@H]1COC(=O)[C@H]1CF**

| conformer | shape | energy above the lowest (kcal/mol) |
| --- | --- | --- |
| 1 | C1-C2-C4-C5 -177°; C2-C4-C5-C6 -65°; C8-C10-C11-F12 -177° | 0.00 |
| 2 | C1-C2-C4-C5 -179°; C2-C4-C5-C6 -177°; C8-C10-C11-F12 64° | 0.54 |
| 3 | C1-C2-C4-C5 -149°; C2-C4-C5-C6 -162°; C8-C10-C11-F12 -165° | 0.97 |
| 4 | C1-C2-C4-C5 -175°; C2-C4-C5-C6 -64°; C8-C10-C11-F12 68° | 1.10 |
| 5 | C1-C2-C4-C5 176°; C2-C4-C5-C6 -70°; C8-C10-C11-F12 63° | 1.28 |

**CO[C@@H]1CCc2c(CNc3ccc4ncccc4c3)ncnc21**

| conformer | shape | energy above the lowest (kcal/mol) |
| --- | --- | --- |
| 1 | C1-O2-C3-C4 -177°; C6-C7-C8-N9 -132°; C7-C8-N9-C10 61°; C8-N9-C10-C11 -164° | 0.00 |
| 2 | C1-O2-C3-C4 -163°; C6-C7-C8-N9 -165°; C7-C8-N9-C10 -165°; C8-N9-C10-C11 167° | 0.00 |
| 3 | C1-O2-C3-C4 -162°; C6-C7-C8-N9 38°; C7-C8-N9-C10 55°; C8-N9-C10-C11 -166° | 0.42 |
| 4 | C1-O2-C3-C4 -174°; C6-C7-C8-N9 82°; C7-C8-N9-C10 -180°; C8-N9-C10-C11 -168° | 1.28 |
| 5 | C1-O2-C3-C4 -174°; C6-C7-C8-N9 -69°; C7-C8-N9-C10 180°; C8-N9-C10-C11 166° | 1.43 |

**CP(C)[C@@H]1CN(C(=O)c2ncsn2)C[C@@H]1S(N)(=O)=O**

| conformer | shape | energy above the lowest (kcal/mol) |
| --- | --- | --- |
| 1 | C1-P2-C4-C5 -165°; C5-N6-C7-O8 18°; N6-C7-C9-N10 109°; C14-C15-S16-N17 -69°; C15-S16-N17-H33 -103°; hydrogen bond N17-H···N10 2.21 Å | 0.00 |
| 2 | C1-P2-C4-C5 -64°; C5-N6-C7-O8 173°; N6-C7-C9-N10 143°; C14-C15-S16-N17 -71°; C15-S16-N17-H33 -98° | 2.30 |
| 3 | C1-P2-C4-C5 -161°; C5-N6-C7-O8 4°; N6-C7-C9-N10 147°; C14-C15-S16-N17 173°; C15-S16-N17-H33 101° | 2.58 |
| 4 | C1-P2-C4-C5 -61°; C5-N6-C7-O8 171°; N6-C7-C9-N10 147°; C14-C15-S16-N17 174°; C15-S16-N17-H33 102° | 3.01 |
| 5 | C1-P2-C4-C5 34°; C5-N6-C7-O8 4°; N6-C7-C9-N10 -135°; C14-C15-S16-N17 -55°; C15-S16-N17-H33 -97° | 3.47 |